Conformers, calculated (isolated molecules, atoms numbered as in the SMILES, hydrogens last, machine-learned potential, ±0.004 eV)

**N#C[C@@](N)(C[C@@H]1CO1)c1ccc(F)cc1**

conformer,shape,relative energy (eV)
1,C2-C3-N4-H16 -61°; C2-C3-C5-C6 62°; C3-C5-C6-C7 -92°; C2-C3-C9-C10 169°,0.000
2,C2-C3-N4-H16 58°; C2-C3-C5-C6 -60°; C3-C5-C6-C7 -96°; C2-C3-C9-C10 160°,0.022
3,C2-C3-N4-H16 -63°; C2-C3-C5-C6 61°; C3-C5-C6-C7 152°; C2-C3-C9-C10 -15°,0.026
4,C2-C3-N4-H16 58°; C2-C3-C5-C6 178°; C3-C5-C6-C7 -94°; C2-C3-C9-C10 -36°,0.028
5,C2-C3-N4-H16 -44°; C2-C3-C5-C6 -171°; C3-C5-C6-C7 154°; C2-C3-C9-C10 145°,0.039

**N#C[C@@](N)(C[C@H]1CO1)c1ccc(F)cc1**

conformer,shape,relative energy (eV)
1,C2-C3-N4-H16 70°; C2-C3-C5-C6 -53°; C3-C5-C6-C7 -140°; C2-C3-C9-C10 159°; hydrogen bond N4-H···O8 2.17 Å,0.000
2,C2-C3-N4-H16 -60°; C2-C3-C5-C6 59°; C3-C5-C6-C7 92°; C2-C3-C9-C10 166°,0.047
3,C2-C3-N4-H16 54°; C2-C3-C5-C6 -62°; C3-C5-C6-C7 89°; C2-C3-C9-C10 161°,0.079
4,C2-C3-N4-H16 54°; C2-C3-C5-C6 177°; C3-C5-C6-C7 -155°; C2-C3-C9-C10 150°,0.096
5,C2-C3-N4-H16 58°; C2-C3-C5-C6 65°; C3-C5-C6-C7 -148°; C2-C3-C9-C10 165°,0.098

**N#C[C@@](N)(C[C@@H]1CO1)c1ccncc1**

conformer,shape,relative energy (eV)
1,C2-C3-N4-H15 59°; C2-C3-C5-C6 62°; C3-C5-C6-C7 -92°; C2-C3-C9-C10 168°,0.000
2,C2-C3-N4-H15 -60°; C2-C3-C5-C6 -61°; C3-C5-C6-C7 -96°; C2-C3-C9-C10 160°,0.017
3,C2-C3-N4-H15 -62°; C2-C3-C5-C6 59°; C3-C5-C6-C7 150°; C2-C3-C9-C10 165°,0.021
4,C2-C3-N4-H15 59°; C2-C3-C5-C6 178°; C3-C5-C6-C7 -95°; C2-C3-C9-C10 147°,0.023
5,C2-C3-N4-H15 79°; C2-C3-C5-C6 -170°; C3-C5-C6-C7 153°; C2-C3-C9-C10 146°,0.029

**N#C[C@@](N)(C[C@H]1CO1)c1ccncc1**

conformer,shape,relative energy (eV)
1,C2-C3-N4-H15 -50°; C2-C3-C5-C6 -53°; C3-C5-C6-C7 -140°; C2-C3-C9-C10 159°; hydrogen bond N4-H···O8 2.17 Å,0.000
2,C2-C3-N4-H15 -64°; C2-C3-C5-C6 -62°; C3-C5-C6-C7 90°; C2-C3-C9-C10 161°,0.086
3,C2-C3-N4-H15 -63°; C2-C3-C5-C6 176°; C3-C5-C6-C7 -155°; C2-C3-C9-C10 149°,0.099
4,C2-C3-N4-H15 -58°; C2-C3-C5-C6 65°; C3-C5-C6-C7 -146°; C2-C3-C9-C10 164°,0.105
5,C2-C3-N4-H15 168°; C2-C3-C5-C6 -62°; C3-C5-C6-C7 -148°; C2-C3-C9-C10 -57°,0.154

**N#C[C@@](N)(CC=O)C(F)(F)F**

conformer,shape,relative energy (eV)
1,C2-C3-N4-H12 -57°; C2-C3-C5-C6 -64°; C3-C5-C6-O7 -7°; C2-C3-C8-F9 -55°; hydrogen bond N4-H···O7 2.18 Å,0.000
2,C2-C3-N4-H12 178°; C2-C3-C5-C6 -65°; C3-C5-C6-O7 -137°; C2-C3-C8-F9 61°,0.073
3,C2-C3-N4-H12 -47°; C2-C3-C5-C6 -161°; C3-C5-C6-O7 110°; C2-C3-C8-F9 -174°,0.135
4,C2-C3-N4-H12 -50°; C2-C3-C5-C6 -55°; C3-C5-C6-O7 11°; C2-C3-C8-F9 -60°,0.179

**N#C[C@@](N)(CC=O)[C@@H]1CO1**

conformer,shape,relative energy (eV)
1,C2-C3-N4-H11 58°; C2-C3-C5-C6 -63°; C3-C5-C6-O7 -7°; C2-C3-C8-C9 20°; hydrogen bond N4-H···O7 2.21 Å,0.000
2,C2-C3-N4-H11 -176°; C2-C3-C5-C6 -177°; C3-C5-C6-O7 4°; C2-C3-C8-C9 16°; hydrogen bond N4-H···O7 2.24 Å,0.049
3,C2-C3-N4-H11 51°; C2-C3-C5-C6 178°; C3-C5-C6-O7 -112°; C2-C3-C8-C9 153°,0.074
4,C2-C3-N4-H11 -55°; C2-C3-C5-C6 59°; C3-C5-C6-O7 136°; C2-C3-C8-C9 22°,0.110
5,C2-C3-N4-H11 -61°; C2-C3-C5-C6 -173°; C3-C5-C6-O7 -91°; C2-C3-C8-C9 25°,0.136